Calculated reaction thermochemistry (isolated molecules, 298.15 K, from a machine-learned potential, ±2 kJ/mol):

| reaction | type | heat of reaction (kJ/mol) | ΔG (kJ/mol) | log10 K |
| --- | --- | --- | --- | --- |
| C=CCOC(F)C=C + hydrogen chloride, Cl = C=CC(F)OCC(C)Cl | addition of hydrogen chloride to the C=C bond | -73.9 | -28.5 | 5.0 |
| C=CCOC(F)C=C + hydrogen bromide, Br = C=CCOC(F)C(C)Br | addition of hydrogen bromide to the C=C bond | -83.5 | -36.9 | 6.5 |
| C=CCOC(F)C=C + water, O = C=CC(F)OCC(C)O | addition of water to the C=C bond | -60.1 | -12.5 | 2.2 |
| C=CCOC(F)C=C + methane, C = propene, C=CC + C=CC(F)OC | exchange of groups with methane | 17.3 | 8.6 | -1.5 |